Proton affinities of C#Cc1cc(C=O)no1 (computed, isolated molecules, 298.15 K, from a machine-learned potential, ±2 kJ/mol)

ion formed: atom; proton affinity (kJ/mol)
C#Cc1cc(C=O)[nH+]o1: N; 822
C#Cc1cc(C=[OH+])no1: O; 775